Computed isomers (gas phase, 298.15 K)

C7H6N2 (±1.7 kJ/mol):

| isomer | enthalpy above the lowest of these (kJ/mol) |
| --- | --- |
| Cc1ccc(C#N)nc1 | 0 |
| C1=N[C@@H]1c1ccncc1 | 175 |

C6H10F3NO (±0.9 kJ/mol):

| isomer | enthalpy above the lowest of these (kJ/mol) |
| --- | --- |
| CC/C(COC(F)(F)F)=N\C | 0 |
| CC/C(COC(F)(F)F)=N/C | 6 |

C11H12FNO (±1 kJ/mol):

| isomer | enthalpy above the lowest of these (kJ/mol) |
| --- | --- |
| NCCC(=O)/C=C/c1ccc(F)cc1 | 0 |
| NCCC(=O)/C=C\c1ccc(F)cc1 | 21 |

C6H11NO3S (±2 kJ/mol):

| isomer | enthalpy above the lowest of these (kJ/mol) |
| --- | --- |
| CS(=O)(=O)[C@@H]1CCNC(=O)C1 | 0 |
| COCOC(=S)CNC(C)=O | 73 |
| CS(=O)(=O)CC(=O)/C=C/CN | 127 |
| COCC[C@@H](C#N)S(C)(=O)=O | 143 |
| CS(=O)(=O)/C=C\[C@@H](C=O)CN | 162 |
| C[S@@](=O)[C@H](O)/C=C\C(=O)CN | 167 |